Calculated conformers (isolated molecules, atoms numbered as in the SMILES, hydrogens last, ±0.1 kcal/mol)

CO/C(CS)=N/CCl

| conformer | shape | energy above the lowest (kcal/mol) |
| --- | --- | --- |
| 1 | C1-O2-C3-C4 -178°; O2-C3-C4-S5 90°; C3-C4-S5-H14 -58°; C3-N6-C7-Cl8 -79° | 0.00 |
| 2 | C1-O2-C3-C4 177°; O2-C3-C4-S5 -84°; C3-C4-S5-H14 -67°; C3-N6-C7-Cl8 82° | 0.99 |
| 3 | C1-O2-C3-C4 -178°; O2-C3-C4-S5 69°; C3-C4-S5-H14 -66°; C3-N6-C7-Cl8 72° | 1.00 |
| 4 | C1-O2-C3-C4 -178°; O2-C3-C4-S5 95°; C3-C4-S5-H14 177°; C3-N6-C7-Cl8 -82° | 1.49 |
| 5 | C1-O2-C3-C4 -177°; O2-C3-C4-S5 93°; C3-C4-S5-H14 -59°; C3-N6-C7-Cl8 -179° | 2.23 |

CO/C(CS)=N\CCl

| conformer | shape | energy above the lowest (kcal/mol) |
| --- | --- | --- |
| 1 | C1-O2-C3-C4 6°; O2-C3-C4-S5 78°; C3-C4-S5-H14 53°; C3-N6-C7-Cl8 -79° | 0.00 |
| 2 | C1-O2-C3-C4 -10°; O2-C3-C4-S5 -76°; C3-C4-S5-H14 -59°; C3-N6-C7-Cl8 -78° | 0.14 |
| 3 | C1-O2-C3-C4 8°; O2-C3-C4-S5 76°; C3-C4-S5-H14 59°; C3-N6-C7-Cl8 177° | 0.63 |
| 4 | C1-O2-C3-C4 -3°; O2-C3-C4-S5 -80°; C3-C4-S5-H14 -58°; C3-N6-C7-Cl8 169° | 0.71 |
| 5 | C1-O2-C3-C4 15°; O2-C3-C4-S5 73°; C3-C4-S5-H14 59°; C3-N6-C7-Cl8 132° | 1.08 |

CO/C(CS)=N\CP(C)C

| conformer | shape | energy above the lowest (kcal/mol) |
| --- | --- | --- |
| 1 | C1-O2-C3-C4 12°; O2-C3-C4-S5 75°; C3-C4-S5-H16 51°; C3-N6-C7-P8 -94°; N6-C7-P8-C9 -73° | 0.00 |
| 2 | C1-O2-C3-C4 -7°; O2-C3-C4-S5 -78°; C3-C4-S5-H16 -56°; C3-N6-C7-P8 172°; N6-C7-P8-C9 51° | 0.31 |
| 3 | C1-O2-C3-C4 22°; O2-C3-C4-S5 71°; C3-C4-S5-H16 -173°; C3-N6-C7-P8 -102°; N6-C7-P8-C9 -50° | 0.33 |
| 4 | C1-O2-C3-C4 7°; O2-C3-C4-S5 77°; C3-C4-S5-H16 58°; C3-N6-C7-P8 -166°; N6-C7-P8-C9 -171° | 1.21 |

CO/C(CS)=N/CS(C)(=O)=O

| conformer | shape | energy above the lowest (kcal/mol) |
| --- | --- | --- |
| 1 | C1-O2-C3-C4 -178°; O2-C3-C4-S5 97°; C3-C4-S5-H17 -59°; C3-N6-C7-S8 -91°; N6-C7-S8-C9 -58° | 0.00 |
| 2 | C1-O2-C3-C4 175°; O2-C3-C4-S5 -83°; C3-C4-S5-H17 -56°; C3-N6-C7-S8 -109°; N6-C7-S8-C9 -56° | 0.05 |
| 3 | C1-O2-C3-C4 179°; O2-C3-C4-S5 -101°; C3-C4-S5-H17 -175°; C3-N6-C7-S8 93°; N6-C7-S8-C9 57° | 1.19 |

CO/C(CS)=N/CSC

| conformer | shape | energy above the lowest (kcal/mol) |
| --- | --- | --- |
| 1 | C1-O2-C3-C4 176°; O2-C3-C4-S5 -79°; C3-C4-S5-H15 -66°; C3-N6-C7-S8 -83°; N6-C7-S8-C9 -58° | 0.00 |
| 2 | C1-O2-C3-C4 177°; O2-C3-C4-S5 -74°; C3-C4-S5-H15 73°; C3-N6-C7-S8 -67°; N6-C7-S8-C9 -53° | 0.88 |
| 3 | C1-O2-C3-C4 -176°; O2-C3-C4-S5 86°; C3-C4-S5-H15 65°; C3-N6-C7-S8 -86°; N6-C7-S8-C9 -61° | 0.88 |
| 4 | C1-O2-C3-C4 -178°; O2-C3-C4-S5 96°; C3-C4-S5-H15 178°; C3-N6-C7-S8 -85°; N6-C7-S8-C9 -61° | 1.42 |
| 5 | C1-O2-C3-C4 -178°; O2-C3-C4-S5 89°; C3-C4-S5-H15 -58°; C3-N6-C7-S8 -84°; N6-C7-S8-C9 -176° | 1.48 |

CO/C(CS)=N/Cc1ccc(N)cc1

| conformer | shape | energy above the lowest (kcal/mol) |
| --- | --- | --- |
| 1 | C1-O2-C3-C4 176°; O2-C3-C4-S5 -77°; C3-C4-S5-H20 -71°; C3-N6-C7-C8 -73°; N6-C7-C8-C9 134° | 0.00 |
| 2 | C1-O2-C3-C4 -177°; O2-C3-C4-S5 90°; C3-C4-S5-H20 -59°; C3-N6-C7-C8 -80°; N6-C7-C8-C9 -40° | 0.76 |
| 3 | C1-O2-C3-C4 -177°; O2-C3-C4-S5 89°; C3-C4-S5-H20 -58°; C3-N6-C7-C8 -78°; N6-C7-C8-C9 149° | 0.78 |
| 4 | C1-O2-C3-C4 178°; O2-C3-C4-S5 -76°; C3-C4-S5-H20 66°; C3-N6-C7-C8 -71°; N6-C7-C8-C9 131° | 1.05 |
| 5 | C1-O2-C3-C4 176°; O2-C3-C4-S5 -89°; C3-C4-S5-H20 60°; C3-N6-C7-C8 -177°; N6-C7-C8-C9 140° | 1.63 |